Proton affinities, calculated (isolated molecules, 298.15 K, machine-learned potential, ±0.5 kcal/mol):

**CNC(=O)Cc1cccs1**

ion formed           atom  proton affinity (kcal/mol)
CNC(=[OH+])Cc1cccs1  O     217.1

**OB(O)C1CCC(Br)CC1**

ion formed              atom  proton affinity (kcal/mol)
OB([OH2+])C1CCC(Br)CC1  O     188.5

**CCN1COC2CC(C#N)(C(C)(C)C)CC21**

ion formed                         atom  proton affinity (kcal/mol)
CC[NH+]1COC2CC(C#N)(C(C)(C)C)CC21  N     231.7
CCN1C[OH+]C2CC(C#N)(C(C)(C)C)CC21  O     202.9
CCN1COC2CC(C#[NH+])(C(C)(C)C)CC21  N     200.9

**CN(C)COC(=O)NCCN**

ion formed             atom  proton affinity (kcal/mol)
C[NH+](C)COC(=O)NCCN   N     235.6
CN(C)COC(=O)NCC[NH3+]  N     234.5

**N=C(CCl)CCN**

ion formed        atom  proton affinity (kcal/mol)
NCCC(=[NH2+])CCl  N     232.1
N=C(CCl)CC[NH3+]  N     228.7

**Cc1cnc(C2CC2)nc1**

ion formed            atom  proton affinity (kcal/mol)
Cc1cnc(C2CC2)[nH+]c1  N     221.7

**C1=C(c2ccncc2)C1**

ion formed            atom  proton affinity (kcal/mol)
C1=C(c2cc[nH+]cc2)C1  N     225.7

**O=C(O)C1CC(C2CC2)CO1**

ion formed                atom  proton affinity (kcal/mol)
O=C(O)C1CC(C2CC2)C[OH+]1  O     202.3
OC(=[OH+])C1CC(C2CC2)CO1  O     201.1

**CN(C)c1cscc1[N+](=O)[O-]**

ion formed                    atom  proton affinity (kcal/mol)
C[NH+](C)c1cscc1[N+](=O)[O-]  N     223.6

**CCOC(=O)c1cccc(O)c1**

ion formed                atom  proton affinity (kcal/mol)
CCOC(=[OH+])c1cccc(O)c1   O     205.1
CC[OH+]C(=O)c1cccc(O)c1   O     183.8
CCOC(=O)c1cccc([OH2+])c1  O     177.2